## Calculated reaction energies (isolated molecules, 298.15 K, machine-learned potential, ±0.03 eV)

| reaction | heat of reaction (eV) |
| --- | --- |
| NCNS(=O)(=O)CCO + methane, C -> ethanol, CCO + CS(=O)(=O)NCN | 0.161 |
| NCNS(=O)(=O)CCO -> NCNS(=O)(=O)CC=O + hydrogen, [H][H] | 0.917 |
| NCNS(=O)(=O)CCO + chlorine, ClCl -> NCNS(=O)(=O)CC(O)Cl + hydrogen chloride, Cl | -1.319 |
| NCNS(=O)(=O)CCO -> C=CS(=O)(=O)NCN + water, O | 0.553 |
| NCNS(=O)(=O)CCO + methane, C -> CCS(=O)(=O)NCN + methanol, CO | 0.243 |
| NCNS(=O)(=O)CCO + chlorine, ClCl -> NCNS(=O)(=O)C(Cl)CO + hydrogen chloride, Cl | -1.062 |
| COC1CCCC(C)N1 + chlorine, ClCl -> COC1NC(C)CCC1Cl + hydrogen chloride, Cl | -1.326 |
| COC1CCCC(C)N1 + chlorine, ClCl -> COC1CC(Cl)CC(C)N1 + hydrogen chloride, Cl | -1.396 |